Electron affinities of radicals (calculated, gas phase, 298.15 K, machine-learned potential, ±3 kJ/mol)

radical: anion; electron affinity (kJ/mol)
[CH2]C(=O)Oc1cc(SC)cc(C2CC2)n1: [CH2-]C(=O)Oc1cc(SC)cc(C2CC2)n1; 231
CSc1cc([S])cc(Cc2ccccc2)n1: CSc1cc([S-])cc(Cc2ccccc2)n1; 286
Cc1cc(C([NH])=O)cc(C2CC2)n1: Cc1cc(C([NH-])=O)cc(C2CC2)n1; 315